## Computed enthalpies of isomers (gas phase, 298.15 K)

### C6H8FNO3 (±0.9 kJ/mol)

isomer,enthalpy above the lowest of these (kJ/mol)
O=C1CC[C@H](F)C[C@H]1[N+](=O)[O-],0
O=C1CC[C@H](F)C[C@@H]1[N+](=O)[O-],5

### C6H8O5 (±0.9 kJ/mol)

isomer,enthalpy above the lowest of these (kJ/mol)
O=C(O)C[C@H]1COC(=O)[C@@H]1O,1
O=C(O)C[C@H]1COC(=O)[C@H]1O,0

### C7H11Br (±0.8 kJ/mol)

isomer,enthalpy above the lowest of these (kJ/mol)
CC/C=C/[C@H]1C[C@@H]1Br,0
CC/C=C\[C@H]1C[C@H]1Br,9
CC/C=C/[C@H]1C[C@H]1Br,3
CC/C=C\[C@H]1C[C@@H]1Br,5

### C7H16ClN (±1.7 kJ/mol)

isomer,enthalpy above the lowest of these (kJ/mol)
CN(C)CCCCCCl,66
CC(C)(C)C[C@H](N)CCl,0